Deprotonation enthalpy by substituent (calculated, gas phase, 298.15 K, ±2 kJ/mol):

substituent: molecule; product; deprotonation enthalpy (kJ/mol)
- nitro: CN(C)CNC(=O)C[N+](=O)[O-]; CN(C)CNC(=O)[CH-][N+](=O)[O-]; 1388.6
- peroxycarboxy: CN(C)CNC(=O)CC(=O)OO; CN(C)CNC(=O)[CH-]C(=O)OO; 1392.3
- formyl: CN(C)CNC(=O)CC=O; CN(C)CNC(=O)[CH-]C=O; 1401.6
- acetyl: CC(=O)CC(=O)NCN(C)C; CC(=O)[CH-]C(=O)NCN(C)C; 1414.9
- carboxy: CN(C)CNC(=O)CC(=O)O; CN(C)CNC(=O)[CH-]C(=O)O; 1418.5
- methylsulfonyl: CN(C)CNC(=O)CS(C)(=O)=O; CN(C)CNC(=O)[CH-]S(C)(=O)=O; 1429.1
- cyano: CN(C)CNC(=O)CC#N; CN(C)CNC(=O)[CH-]C#N; 1432.4
- phosphono: CN(C)CNC(=O)CP(=O)(O)O; CN(C)CNC(=O)[CH-]P(=O)(O)O; 1433.0
- methoxycarbonyl: COC(=O)CC(=O)NCN(C)C; COC(=O)[CH-]C(=O)NCN(C)C; 1433.9
- carbamoyl: CN(C)CNC(=O)CC(N)=O; CN(C)CNC(=O)[CH-]C(N)=O; 1447.7
- dimethylphosphoryl: CN(C)CNC(=O)CP(C)(C)=O; CN(C)CNC(=O)[CH-]P(C)(C)=O; 1477.1
- trifluoromethyl: CN(C)CNC(=O)CC(F)(F)F; CN(C)CNC(=O)[CH-]C(F)(F)F; 1480.6
- ethynyl: C#CCC(=O)NCN(C)C; C#C[CH-]C(=O)NCN(C)C; 1481.0
- phenyl: CN(C)CNC(=O)Cc1ccccc1; CN(C)CNC(=O)[CH-]c1ccccc1; 1496.9
- vinyl: C=CCC(=O)NCN(C)C; C=C[CH-]C(=O)NCN(C)C; 1497.4
- mercapto: CN(C)CNC(=O)CS; CN(C)CNC(=O)[CH-]S; 1507.0
- diazomethyl: CN(C)CNC(=O)CC=[N+]=[N-]; CN(C)CNC(=O)[CH-]C=[N+]=[N-]; 1509.4
- methylthio: CSCC(=O)NCN(C)C; CS[CH-]C(=O)NCN(C)C; 1509.8
- 4-aminophenyl: CN(C)CNC(=O)Cc1ccc(N)cc1; CN(C)CNC(=O)[CH-]c1ccc(N)cc1; 1516.0
- bromo: CN(C)CNC(=O)CBr; CN(C)CNC(=O)[CH-]Br; 1523.1
- acetamido: CC(=O)NCC(=O)NCN(C)C; CC(=O)N[CH-]C(=O)NCN(C)C; 1524.7
- chloro: CN(C)CNC(=O)CCl; CN(C)CNC(=O)[CH-]Cl; 1527.3
- hydroxymethyl: CN(C)CNC(=O)CCO; CN(C)CNC(=O)[CH-]CO; 1532.4
- acetoxy: CC(=O)OCC(=O)NCN(C)C; CC(=O)O[CH-]C(=O)NCN(C)C; 1541.2
- benzyl: CN(C)CNC(=O)CCc1ccccc1; CN(C)CNC(=O)[CH-]Cc1ccccc1; 1550.1
- cyclopropyl: CN(C)CNC(=O)CC1CC1; CN(C)CNC(=O)[CH-]C1CC1; 1555.5
- aminomethyl: CN(C)CNC(=O)CCN; CN(C)CNC(=O)[CH-]CN; 1556.6
- tert-butyl: CN(C)CNC(=O)CC(C)(C)C; CN(C)CNC(=O)[CH-]C(C)(C)C; 1559.6
- hydroxy: CN(C)CNC(=O)CO; CN(C)CNC(=O)[CH-]O; 1562.1
- dimethylamino: CN(C)CNC(=O)CN(C)C; CN(C)[CH-]C(=O)NCN(C)C; 1563.9
- fluoro: CN(C)CNC(=O)CF; CN(C)CNC(=O)[CH-]F; 1566.2
- isopropyl: CC(C)CC(=O)NCN(C)C; CC(C)[CH-]C(=O)NCN(C)C; 1566.7
- H: CC(=O)NCN(C)C; [CH2-]C(=O)NCN(C)C; 1567.5
- methyl: CCC(=O)NCN(C)C; C[CH-]C(=O)NCN(C)C; 1568.2
- ethyl: CCCC(=O)NCN(C)C; CC[CH-]C(=O)NCN(C)C; 1569.4
- methoxy: COCC(=O)NCN(C)C; CO[CH-]C(=O)NCN(C)C; 1569.9
- amino: CN(C)CNC(=O)CN; CN(C)CNC(=O)[CH-]N; 1573.0